## Geometry (computed, gas phase, Å, at the energy minimum)

### CC(C)COC(=O)c1ncon1, C7H10N2O3

22
C7H10N2O3
C 1.7930 0.3711 -1.5541
C 1.2507 -0.9859 -1.1271
C 1.3757 -2.0067 -2.2516
C -0.2003 -0.8938 -0.7117
O -0.2833 0.0021 0.4148
C -1.5129 0.2072 0.8758
O -2.5197 -0.2794 0.4396
C -1.5020 1.1440 2.0372
N -2.6532 1.5137 2.6913
C -2.1838 2.3043 3.5946
O -0.8570 2.4594 3.5617
N -0.4041 1.6731 2.5069
H 1.2363 0.7468 -2.4151
H 2.8398 0.2887 -1.8438
H 1.7154 1.1011 -0.7513
H 1.8192 -1.3385 -0.2629
H 1.0109 -2.9876 -1.9477
H 2.4155 -2.1115 -2.5568
H 0.8031 -1.6875 -3.1240
H -0.8223 -0.5008 -1.5176
H -0.6000 -1.8627 -0.4138
H -2.7209 2.8430 4.3555

Rotational constants (GHz): 2.441, 0.434, 0.381

### C=CCCC=N, C5H9N

15
C5H9N
C 0.7304 -1.4042 -2.1974
C 1.0794 -0.8234 -1.0503
C 0.1409 -0.5534 0.0825
C -0.0001 0.9413 0.3429
C -0.9070 1.2819 1.4835
N -1.4812 0.3841 2.1785
H -0.2853 -1.7369 -2.3679
H 1.4469 -1.5661 -2.9894
H 2.1080 -0.5026 -0.9157
H 0.4975 -1.0349 0.9945
H -0.8385 -0.9812 -0.1304
H 0.9787 1.3892 0.5430
H -0.3714 1.4468 -0.5533
H -1.0436 2.3496 1.6766
H -2.0547 0.8099 2.9029

Rotational constants (GHz): 11.923, 1.573, 1.483

### CSc1c[nH]nc1/C=N/[C@H]1C[C@H]2O[C@](/C=N\O)(NN)CCC[C@H]2N1, C14H23N7O2S

47
C14H23N7O2S
C 2.8273 -1.0403 -2.9736
S 2.8246 0.4188 -4.0346
C 1.4446 0.0867 -5.0548
C 1.5123 -0.1379 -6.4130
N 0.2407 -0.2415 -6.8567
N -0.6684 -0.1067 -5.8857
C 0.0471 0.0969 -4.7777
C -0.6849 0.2962 -3.5350
N -0.1109 0.3163 -2.4002
C -0.9451 0.5222 -1.2433
C -0.8423 -0.6587 -0.2767
C -1.1332 -0.0446 1.0861
O -0.2654 -0.6442 2.0464
C -0.6528 -0.4947 3.4265
C 0.5692 -0.7438 4.2887
N 1.8153 -0.8819 4.0344
O 2.2424 -0.8502 2.7226
N -1.6535 -1.4607 3.8110
N -1.3606 -2.8041 3.4491
C -1.2145 0.8958 3.7209
C -0.3173 2.0633 3.3180
C 0.1521 2.0448 1.8604
C -0.8762 1.4849 0.8949
N -0.4477 1.6742 -0.4941
H 3.6481 -0.9040 -2.2722
H 2.9963 -1.9407 -3.5580
H 1.8878 -1.0930 -2.4306
H 2.3619 -0.2166 -7.0674
H -0.0719 -0.4047 -7.7955
H -1.7651 0.4223 -3.6526
H -1.9928 0.7081 -1.5191
H -1.4992 -1.4901 -0.5255
H 0.1908 -1.0118 -0.2906
H -2.1674 -0.2301 1.3852
H 0.3417 -0.7892 5.3474
H 1.4482 -0.7616 2.1662
H -2.5506 -1.2222 3.4104
H -0.7946 -2.8149 2.6060
H -0.8100 -3.2087 4.1939
H -1.4176 0.9378 4.7908
H -2.1845 0.9833 3.2233
H 0.5547 2.0968 3.9722
H -0.8814 2.9784 3.5050
H 0.3970 3.0596 1.5458
H 1.0675 1.4576 1.7703
H -1.8282 2.0091 1.0301
H 0.5666 1.6437 -0.5487

Rotational constants (GHz): 0.472, 0.094, 0.091

### CSc1c[nH]nc1/C=N/[C@H]1C[C@@H]2O[C@](/C=N\O)(NN)CCC[C@H]2N1, C14H23N7O2S

47
C14H23N7O2S
C -0.3491 -2.1695 -1.9445
S -0.0985 -0.9408 -3.2432
C -1.7526 -0.6505 -3.7366
C -2.2628 -0.9567 -4.9798
N -3.5438 -0.5274 -4.9941
N -3.9242 0.0338 -3.8410
C -2.8419 -0.0249 -3.0629
C -2.9327 0.5374 -1.7226
N -1.9466 0.5099 -0.9208
C -2.1186 1.1311 0.3871
C -1.5801 0.1647 1.4319
C -0.0859 0.2918 1.1866
O 0.6491 -0.1551 2.3235
C 2.0639 -0.3749 2.1159
C 2.2955 -1.6097 1.2591
N 1.5963 -2.6766 1.1564
O 0.4257 -2.7544 1.8945
N 2.6325 -0.6766 3.4045
N 2.4478 0.4023 4.3180
C 2.7865 0.8288 1.4999
C 2.4226 1.1632 0.0477
C 1.1869 2.0530 -0.1357
C 0.1112 1.7839 0.9074
N -1.2297 2.2751 0.5341
H 0.6345 -2.4235 -1.5530
H -0.9548 -1.7435 -1.1489
H -0.8170 -3.0621 -2.3507
H -1.8038 -1.4373 -5.8253
H -4.2058 -0.5915 -5.7448
H -3.8987 0.9841 -1.4637
H -3.1593 1.4292 0.5548
H -1.8197 0.5259 2.4324
H -1.9542 -0.8489 1.3032
H 0.1927 -0.3039 0.3138
H 3.2046 -1.6318 0.6711
H 0.2774 -1.8753 2.2933
H 2.2148 -1.5352 3.7495
H 1.5202 0.3755 4.7247
H 3.1315 0.2950 5.0521
H 2.6431 1.6821 2.1594
H 3.8447 0.5703 1.5523
H 2.2801 0.2373 -0.5141
H 3.2791 1.6556 -0.4128
H 1.4717 3.1062 -0.0880
H 0.7660 1.8697 -1.1271
H 0.4022 2.2457 1.8546
H -1.2007 2.8184 -0.3180

Rotational constants (GHz): 0.440, 0.132, 0.122

### C1CC[C@]23OCN[C@H]2CCC[C@@H]3C1, C11H19NO

32
C11H19NO
C -0.5809 2.4233 -0.9997
C -1.1376 2.2049 0.4033
C -0.3974 1.0795 1.1188
C -0.4423 -0.2169 0.3162
O -1.8112 -0.6417 0.1876
C -1.9916 -1.6980 1.1250
N -0.7648 -2.4519 1.1514
C 0.2541 -1.4030 1.0581
C 1.5290 -1.8746 0.3827
C 2.3626 -0.6622 -0.0114
C 1.6424 0.1829 -1.0755
C 0.1177 -0.0177 -1.0904
C -0.6056 1.1258 -1.8048
H -1.1604 3.1875 -1.5195
H 0.4408 2.8054 -0.9287
H -1.0727 3.1250 0.9860
H -2.1934 1.9368 0.3347
H -0.8321 0.8974 2.1047
H 0.6485 1.3601 1.2804
H -2.1782 -1.2847 2.1211
H -2.8400 -2.2977 0.8080
H -0.7220 -3.0070 0.3033
H 0.4943 -1.0736 2.0739
H 1.2799 -2.4573 -0.5095
H 2.0786 -2.5347 1.0531
H 2.5394 -0.0639 0.8859
H 3.3432 -0.9696 -0.3733
H 2.0151 -0.0771 -2.0680
H 1.8839 1.2357 -0.9275
H -0.0975 -0.9430 -1.6323
H -0.1577 1.2802 -2.7895
H -1.6443 0.8302 -1.9645

Rotational constants (GHz): 1.143, 0.858, 0.616